Calculated bonds broken and formed (gas phase, 298.15 K, bond dissociation enthalpies in kJ/mol, ±2 kJ/mol):

COC(C)(OC)c1ccc(Cl)cc1 + hydrogen bromide, Br → bromomethane, CBr + COC(OC)c1ccc(Cl)cc1: ΔH 39.0 kJ/mol
  broken: C-C in COC(C)(OC)c1ccc(Cl)cc1 333.7, Br-H in hydrogen bromide, Br 364.7
  formed: C-Br in bromomethane, CBr 293.5, C-H in COC(OC)c1ccc(Cl)cc1 365.9

O=C(O)N(c1cccs1)C1CO1 + hydrogen bromide, Br → 2-bromothiophene, Brc1cccs1 + O=C(O)NC1CO1: ΔH 5.6 kJ/mol
  broken: C-N in O=C(O)N(c1cccs1)C1CO1 442.2, Br-H in hydrogen bromide, Br 364.7
  formed: C-Br in 2-bromothiophene, Brc1cccs1 350.0, N-H in O=C(O)NC1CO1 451.3